Tautomeric equilibria, calculated (isolated molecules, 298.15 K, ±0.016 to 0.03 eV):

tautomer A: tautomer B, ΔH (A to B) (eV), ΔG (A to B) (eV), B at equilibrium (%)
- COC1CCC(Cc2nncs2)C(NC(C)=O)N1: C=C(O)NC1NC(OC)CCC1Cc1nncs1, 1.084, 1.140, <1
- COC1CCC(Cc2nncs2)C(NC(C)=O)N1: COC1CCC(Cc2nncs2)C(N=C(C)O)N1, 0.407, 0.428, <1
- CSCNC(=O)C(N)CN: CSCNC(O)C(=N)CN, 1.036, 1.037, <1
- CSCNC(=O)C(N)CN: CSCNC(O)=C(N)CN, 1.082, 1.091, <1
- CSCNC(=O)C(N)CN: CSCNC(O)C(N)C=N, 1.027, 1.038, <1
- CSCNC(=O)C(N)CN: CSCN=C(O)C(N)CN, 0.503, 0.544, <1
- CC(=O)C(O)C(=O)OCF: CC(=O)C(O)=C(O)OCF, 0.435, 0.460, <1
- CC(=O)C(O)C(=O)OCF: C=C(O)C(=O)C(O)OCF, 0.771, 0.816, <1
- CC(=O)C(O)C(=O)OCF: CC(O)=C(O)C(=O)OCF, 0.019, 0.042, 16
- CC(=O)C(O)C(=O)OCF: CC(=O)C(=O)C(O)OCF, 0.619, 0.631, <1
- CC(=O)NCC(C)S: C=C(O)NCC(C)S, 1.094, 1.128, <1
- CC(=O)NCC(C)S: CC(O)=NCC(C)S, 0.574, 0.588, <1